Calculated conformers (isolated molecules, atoms numbered as in the SMILES, hydrogens last, ±0.1 kcal/mol)

CP(C)c1cc(NCCO)co1:

conformer,shape,energy above the lowest (kcal/mol)
1,C1-P2-C4-C5 130°; C5-C6-N7-C8 -171°; C6-N7-C8-C9 -86°; N7-C8-C9-O10 -57°; C8-C9-O10-H25 47°,0.00
2,C1-P2-C4-C5 -127°; C5-C6-N7-C8 -170°; C6-N7-C8-C9 179°; N7-C8-C9-O10 -61°; C8-C9-O10-H25 172°,0.25
3,C1-P2-C4-C5 -129°; C5-C6-N7-C8 -169°; C6-N7-C8-C9 173°; N7-C8-C9-O10 -59°; C8-C9-O10-H25 -70°,0.41
4,C1-P2-C4-C5 -128°; C5-C6-N7-C8 58°; C6-N7-C8-C9 -166°; N7-C8-C9-O10 59°; C8-C9-O10-H25 -43°,1.00
5,C1-P2-C4-C5 -127°; C5-C6-N7-C8 42°; C6-N7-C8-C9 176°; N7-C8-C9-O10 -62°; C8-C9-O10-H25 171°,1.56

O=C(c1cncnc1)[C@H]1OCN[C@H]2CCC[C@@H]21:

conformer,shape,energy above the lowest (kcal/mol)
1,O1-C2-C3-C4 7°; O1-C2-C9-O10 -124°; C2 on C9 equatorial; C14 on C13 equatorial; C16 on C17 equatorial,0.00
2,O1-C2-C3-C4 167°; O1-C2-C9-O10 148°; C2 on C9 equatorial; C14 on C13 equatorial; C16 on C17 equatorial,0.42
3,O1-C2-C3-C4 -17°; O1-C2-C9-O10 -25°; C2 on C9 equatorial; C14 on C13 equatorial; C16 on C17 equatorial,2.46
4,O1-C2-C3-C4 -13°; O1-C2-C9-O10 147°; C2 on C9 equatorial; C14 on C13 equatorial; C16 on C17 equatorial,2.81

NC(=O)c1nnc(O[C@](N)(O)N(CO)O/C=N/O)o1:

conformer,shape,energy above the lowest (kcal/mol)
1,H20-N1-C2-O3 -173°; N1-C2-C4-N5 -16°; N6-C7-O8-C9 -83°; C7-O8-C9-N10 -171°; O8-C9-N10-H22 36°; hydrogen bond O11-H···N17 1.98 Å,0.00
2,H20-N1-C2-O3 -180°; N1-C2-C4-N5 1°; N6-C7-O8-C9 20°; C7-O8-C9-N10 70°; O8-C9-N10-H22 -161°; hydrogen bond O11-H···N6 1.91 Å; hydrogen bond O14-H···N17 2.30 Å,1.72
3,H20-N1-C2-O3 -178°; N1-C2-C4-N5 0°; N6-C7-O8-C9 2°; C7-O8-C9-N10 71°; O8-C9-N10-H22 -74°; hydrogen bond O11-H···N6 1.99 Å; hydrogen bond O14-H···N10 2.19 Å,1.85
4,H20-N1-C2-O3 -2°; N1-C2-C4-N5 -4°; N6-C7-O8-C9 -136°; C7-O8-C9-N10 48°; O8-C9-N10-H22 62°,2.81
5,H20-N1-C2-O3 8°; N1-C2-C4-N5 13°; N6-C7-O8-C9 22°; C7-O8-C9-N10 -59°; O8-C9-N10-H22 64°; hydrogen bond N10-H···N6 2.27 Å,4.13

NC(=O)c1nnc(O[C@](N)(O)N(CO)O/C=N\O)o1:

conformer,shape,energy above the lowest (kcal/mol)
1,H20-N1-C2-O3 -1°; N1-C2-C4-N5 1°; N6-C7-O8-C9 -3°; C7-O8-C9-N10 -52°; O8-C9-N10-H22 83°,0.00
2,H20-N1-C2-O3 -4°; N1-C2-C4-N5 -6°; N6-C7-O8-C9 -128°; C7-O8-C9-N10 -61°; O8-C9-N10-H22 -52°; hydrogen bond O14-H···N6 2.18 Å,0.97
3,H20-N1-C2-O3 -1°; N1-C2-C4-N5 -2°; N6-C7-O8-C9 4°; C7-O8-C9-N10 -55°; O8-C9-N10-H22 62°; hydrogen bond N10-H···N6 2.16 Å,1.96
4,H20-N1-C2-O3 -1°; N1-C2-C4-N5 180°; N6-C7-O8-C9 15°; C7-O8-C9-N10 -58°; O8-C9-N10-H22 60°; hydrogen bond N10-H···N6 2.12 Å,2.41

COC(=O)CC(=O)/C=C\CC(N)=O:

conformer,shape,energy above the lowest (kcal/mol)
1,C1-O2-C3-O4 1°; O2-C3-C5-C6 71°; C3-C5-C6-O7 -133°; C5-C6-C8-C9 -158°; C8-C9-C10-C11 -99°; hydrogen bond N12-H···O7 2.04 Å,0.00
2,C1-O2-C3-O4 1°; O2-C3-C5-C6 176°; C3-C5-C6-O7 -109°; C5-C6-C8-C9 155°; C8-C9-C10-C11 99°; hydrogen bond N12-H···O7 2.04 Å,0.12
3,C1-O2-C3-O4 0°; O2-C3-C5-C6 -171°; C3-C5-C6-O7 107°; C5-C6-C8-C9 -156°; C8-C9-C10-C11 -99°; hydrogen bond N12-H···O7 2.05 Å,0.13
4,C1-O2-C3-O4 1°; O2-C3-C5-C6 -166°; C3-C5-C6-O7 -114°; C5-C6-C8-C9 -157°; C8-C9-C10-C11 -99°; hydrogen bond N12-H···O7 2.04 Å,0.35

CC(C)(C)[C@H]1CO[C@H](CN)C1:

conformer,shape,energy above the lowest (kcal/mol)
1,C1-C2-C5-C6 63°; O7-C8-C9-N10 -63°; C8-C9-N10-H27 64°,0.00
2,C1-C2-C5-C6 56°; O7-C8-C9-N10 64°; C8-C9-N10-H27 -177°,0.25
3,C1-C2-C5-C6 180°; O7-C8-C9-N10 -60°; C8-C9-N10-H27 53°,0.69
4,C1-C2-C5-C6 179°; O7-C8-C9-N10 53°; C8-C9-N10-H27 -52°,0.71
5,C1-C2-C5-C6 -63°; O7-C8-C9-N10 178°; C8-C9-N10-H27 71°,1.55